**Conformers, computed (gas phase, atoms numbered as in the SMILES, hydrogens last, machine-learned potential, ±0.1 kcal/mol)**

**CC(=O)OC[C@H](C)CS(C)(=O)=O**

conformer: shape, relative energy (kcal/mol)
1: C1-C2-O4-C5 -178°; C2-O4-C5-C6 -81°; O4-C5-C6-C7 -62°; C5-C6-C8-S9 -59°; C6-C8-S9-C10 -47°, 0.00
2: C1-C2-O4-C5 -176°; C2-O4-C5-C6 83°; O4-C5-C6-C7 -175°; C5-C6-C8-S9 -154°; C6-C8-S9-C10 180°, 0.80
3: C1-C2-O4-C5 -179°; C2-O4-C5-C6 180°; O4-C5-C6-C7 -175°; C5-C6-C8-S9 -169°; C6-C8-S9-C10 168°, 0.88
4: C1-C2-O4-C5 -179°; C2-O4-C5-C6 -178°; O4-C5-C6-C7 -173°; C5-C6-C8-S9 -152°; C6-C8-S9-C10 73°, 0.94
5: C1-C2-O4-C5 180°; C2-O4-C5-C6 -80°; O4-C5-C6-C7 -63°; C5-C6-C8-S9 -149°; C6-C8-S9-C10 71°, 1.11

**CC(C)c1c[nH]c2cc(Cl)ccc12**

1: C1-C2-C4-C5 -118°, 0.00
2: C1-C2-C4-C5 -62°, 0.68

**C=C/C=C(/C(=O)CC#N)c1ccc(N)cc1**

1: C1-C2-C3-C4 178°; C3-C4-C5-O6 -21°; C4-C5-C7-C8 -59°; C3-C4-C10-C11 -64°; C12-C13-N14-H25 -157°, 0.00
2: C1-C2-C3-C4 -179°; C3-C4-C5-O6 -6°; C4-C5-C7-C8 -76°; C3-C4-C10-C11 85°; C12-C13-N14-H25 26°, 0.29
3: C1-C2-C3-C4 180°; C3-C4-C5-O6 -3°; C4-C5-C7-C8 -179°; C3-C4-C10-C11 -87°; C12-C13-N14-H25 -157°, 0.71
4: C1-C2-C3-C4 176°; C3-C4-C5-O6 -174°; C4-C5-C7-C8 64°; C3-C4-C10-C11 -54°; C12-C13-N14-H25 26°, 0.82

**C=C/C=C(\C(=O)CC#N)c1ccc(N)cc1**

1: C1-C2-C3-C4 180°; C3-C4-C5-O6 -40°; C4-C5-C7-C8 -46°; C3-C4-C10-C11 -46°; C12-C13-N14-H25 -156°, 0.00
2: C1-C2-C3-C4 180°; C3-C4-C5-O6 -35°; C4-C5-C7-C8 113°; C3-C4-C10-C11 -42°; C12-C13-N14-H25 -157°, 0.76
3: C1-C2-C3-C4 -180°; C3-C4-C5-O6 -40°; C4-C5-C7-C8 -172°; C3-C4-C10-C11 -44°; C12-C13-N14-H25 -25°, 0.87

**CCO[C@](C)(CNO)[C@@H](CO)c1nnoc1C(=O)NB(O)O**

1: C1-C2-O3-C4 177°; C2-O3-C4-C5 51°; O3-C4-C6-N7 -59°; C4-C6-N7-O8 164°; C6-N7-O8-H34 126°; hydrogen bond O11-H···N13 2.20 Å; hydrogen bond O22-H···O18 1.90 Å, 0.00
2: C1-C2-O3-C4 -172°; C2-O3-C4-C5 60°; O3-C4-C6-N7 -162°; C4-C6-N7-O8 -78°; C6-N7-O8-H34 145°; hydrogen bond O8-H···O21 2.21 Å; hydrogen bond O22-H···O18 1.99 Å, 4.15
3: C1-C2-O3-C4 168°; C2-O3-C4-C5 -70°; O3-C4-C6-N7 -171°; C4-C6-N7-O8 167°; C6-N7-O8-H34 -116°; hydrogen bond O8-H···O18 2.07 Å; hydrogen bond N19-H···O11 2.23 Å; hydrogen bond O21-H···O18 1.93 Å, 5.70
4: C1-C2-O3-C4 172°; C2-O3-C4-C5 59°; O3-C4-C6-N7 91°; C4-C6-N7-O8 91°; C6-N7-O8-H34 -126°; hydrogen bond O22-H···O18 1.89 Å, 6.14
5: C1-C2-O3-C4 -174°; C2-O3-C4-C5 70°; O3-C4-C6-N7 83°; C4-C6-N7-O8 94°; C6-N7-O8-H34 -127°; hydrogen bond O22-H···O11 1.88 Å, 14.50